Bond lengths and angles (calculated, isolated molecules, atoms numbered as in the SMILES, hydrogens last)

C#CC[N@@]1C[C@@H]1C#C

bond	length (Å)
C1#C2	1.206
C2-C3	1.468
C3-N4	1.463
N4-C5	1.454
C5-C6	1.491
C6-C7	1.441
C7#C8	1.205
C6-N4	1.465

angle	value (degrees)
C1-C2-C3	178.5
C2-C3-N4	116.4
C3-N4-C5	117.7
C3-N4-C6	116.6
C5-N4-C6	61.4
N4-C5-C6	59.6
C5-C6-C7	121.7
C5-C6-N4	58.9
C7-C6-N4	117.1
C6-C7-C8	178.8

C#CC[N@@]1C[C@H]1C#C

bond	length (Å)
C1#C2	1.205
C2-C3	1.462
C3-N4	1.461
N4-C5	1.453
C5-C6	1.491
C6-C7	1.442
C7#C8	1.206
C6-N4	1.474

angle	value (degrees)
C1-C2-C3	179.0
C2-C3-N4	110.0
C3-N4-C5	114.8
C3-N4-C6	116.0
C5-N4-C6	61.2
N4-C5-C6	60.1
C5-C6-C7	119.6
C5-C6-N4	58.7
C7-C6-N4	121.1
C6-C7-C8	178.7